Computed enthalpies of isomers (isolated molecules, 298.15 K)

C9H12O2 (±0.9 kJ/mol)

isomer: relative enthalpy (kJ/mol)
C=C(C)/C=C/C(=O)CC(C)=O: 0
C=C(C)/C=C\C(=O)CC(C)=O: 30

C8H12N3O3P (±3 kJ/mol)

COC(=O)/C(=N/O)c1[nH]ncc1P(C)C: 0
C[P@](c1cnco1)[C@H](/C=N/O)O[C@@H]1CN1: 189
CP(C)[C@H]1CCc2onnc2[C@@H]1[N+](=O)[O-]: 208

C4HBrF3NO (±1.9 kJ/mol)

FC(F)(F)c1coc(Br)n1: 0
FC(F)(F)c1nc(Br)co1: 13
FC(F)(F)c1cc(Br)on1: 104
FC(F)(F)c1cc(Br)no1: 105

C8H11NO2 (±0.9 kJ/mol)

C#C[C@H]1CO[C@H](NC(C)=O)C1: 0
C#C[C@H]1CO[C@@H](NC(C)=O)C1: 1

C7H14N2O2S (±2 kJ/mol)

CS[C@H](CCC(N)=O)CC(N)=O: 0
CSCC(=O)N(C)CNC(C)=O: 67
CSCN(C)C(=O)CNC(C)=O: 70
CSC[C@H](C(C)=O)C(=O)NCN: 96
CC(=O)NCSC(=O)CN(C)C: 119
CC(C)(C)CNS(=O)(=O)CC#N: 168
CC(C)(C)CS(=O)(=O)NCC#N: 172
CC(C)C[C@](N)(C#N)S(C)(=O)=O: 182
C=CN1CCN(S(C)(=O)=O)CC1: 234
C=C[C@H](CN)N/C=C/S(C)(=O)=O: 269
C=C[C@H](N/C=C\CN)S(C)(=O)=O: 295
CSN1CCN(OC(C)=O)CC1: 309

C15H11NO2 (±3 kJ/mol)

N#Cc1ccc(-c2ccc(CC(=O)O)cc2)cc1: 0
N#Cc1cccc(C(=O)OCc2ccccc2)c1: 50
N#Cc1ccc([C@H](C=O)/C=C/c2ccco2)cc1: 216
N#Cc1ccc(/C=C/[C@H](C=O)c2ccco2)cc1: 222
CC#Cc1cccc(-c2ccc([N+](=O)[O-])cc2)c1: 433